Boat cut from copper, Cu28, calculated:

Root-mean-square spreads of the atoms along three axes (Å): as cut 3.3 × 2.7 × 1.1, relaxed 2.2 × 2.0 × 1.4

Energy released: 12.2 eV, error not measured

As cut (Å):
Cu -5.37 0.05 1.79
Cu -3.61 -1.78 1.79
Cu -3.59 0.02 -0.00
Cu -3.64 1.82 1.83
Cu -1.80 -1.75 -0.01
Cu -1.80 0.00 1.80
Cu -1.81 -0.00 5.37
Cu -1.82 -0.02 8.98
Cu -0.00 -1.78 1.78
Cu -0.04 -1.82 5.38
Cu -0.02 -1.80 9.01
Cu -0.01 0.01 0.02
Cu 0.01 0.01 3.59
Cu -0.01 -0.01 7.19
Cu 0.01 0.01 10.79
Cu 0.03 1.80 1.80
Cu 1.78 -1.81 0.04
Cu 1.79 -1.79 7.19
Cu 1.83 -0.01 1.78
Cu 1.78 0.01 5.36
Cu 1.82 0.03 8.95
Cu 3.64 -1.81 1.78
Cu 3.63 -1.80 5.42
Cu 3.59 0.04 -0.01
Cu 3.54 0.02 7.16
Cu 3.61 1.80 1.82
Cu 5.36 0.00 1.80
Cu 5.40 -0.01 5.39

Relaxed (Å):
Cu -3.12 -0.86 2.64
Cu -1.73 -1.97 4.39
Cu -1.87 -0.85 0.49
Cu -1.46 1.67 2.23
Cu -1.42 -2.76 2.05
Cu -0.79 -0.56 2.59
Cu -1.97 0.55 4.40
Cu -2.58 -0.63 6.40
Cu 0.79 -2.42 3.29
Cu 0.35 -0.66 4.80
Cu -0.66 -2.03 6.58
Cu 0.03 0.63 0.54
Cu 0.20 1.66 4.10
Cu -0.55 0.86 6.42
Cu -1.10 -0.48 8.38
Cu 0.98 2.35 1.92
Cu 0.55 -1.72 0.88
Cu 1.59 -2.50 5.77
Cu 1.50 0.07 2.62
Cu 1.99 0.88 5.70
Cu 1.13 -0.67 7.41
Cu 2.77 -1.91 1.90
Cu 2.87 -1.16 4.24
Cu 2.43 0.08 0.47
Cu 3.42 -0.91 6.58
Cu 2.67 1.95 3.63
Cu 3.96 0.19 2.48
Cu 4.33 0.64 4.89

---

Castle cut from gold, Au62:

Root-mean-square spreads of the atoms along three axes (Å): as cut 4.0 × 3.8 × 3.4, relaxed 3.3 × 2.8 × 2.4

Energy released: 46.0 eV, error not measured

---

Gate cut from gold, Au32:

Root-mean-square spreads of the atoms along three axes (Å): as cut 9.1 × 2.9 × 0.9, relaxed 5.8 × 2.0 × 1.4

Energy released: 23.7 eV, error not measured

---

Snowman cut from germanium, Ge32H36, heated, 1.5 ps at each temperature:

| temperature (K) | bonds left from before heating | pieces | outcome |
| --- | --- | --- | --- |
| 300 | 100% | 1 | holds its shape |
| 700 | 100% | 1 | holds its shape |
| 1100 | 100% | 1 | holds its shape |
| 1600 | 100% | 1 | holds its shape |
| 2200 | 100% | 1 | holds its shape |